# Calculated geometry and vibrations (gas phase, Å, at the energy minimum)

## N#CCCC(=O)NO, C4H6N2O2

14
N#CCCC(=O)NO C4H6N2O2
N 1.421 -2.308 -0.931
C 0.509 -1.981 -0.301
C -0.651 -1.495 0.447
C -1.059 -0.102 -0.043
C 0.003 0.903 0.318
O 0.353 1.121 1.469
N 0.537 1.601 -0.711
O 1.623 2.406 -0.383
H -1.469 -2.200 0.319
H -0.397 -1.449 1.504
H -1.976 0.197 0.463
H -1.248 -0.111 -1.116
H 0.661 1.163 -1.610
H 1.691 2.254 0.578

Vibrational wavenumbers, cm⁻¹: 22, 64, 171, 189, 291, 321, 364, 413, 424, 474, 557, 632, 727, 842, 927, 973, 1027, 1034, 1099, 1183, 1247, 1296, 1362, 1372, 1449, 1480, 1490, 1571, 1737, 2298, 3072, 3080, 3126, 3134, 3587, 3620
Zero-point energy: 66.7 kcal/mol
Entropy at 298.15 K (vibrations below 60 cm^-1 counted as 60): 378.9 J/(mol K)
Rotational constants (GHz): 3.293, 1.376, 1.150

## [N-]=[N+]=NC/C=C\CC(N)=O, C5H8N4O

18
[N-]=[N+]=NC/C=C\CC(N)=O C5H8N4O
N 0.054 -1.989 3.074
N -0.450 -1.254 2.373
N -0.970 -0.363 1.690
C -1.585 -0.870 0.431
C -0.561 -1.361 -0.551
C 0.176 -0.565 -1.331
C 0.114 0.932 -1.359
C 1.372 1.517 -0.727
N 1.332 1.609 0.627
O 2.327 1.867 -1.392
H -2.141 -0.023 0.041
H -2.301 -1.656 0.672
H -0.392 -2.430 -0.592
H 0.915 -1.017 -1.981
H 0.091 1.289 -2.386
H -0.765 1.304 -0.834
H 2.182 1.863 1.097
H 0.603 1.149 1.149

Vibrational wavenumbers, cm⁻¹: 21, 54, 63, 98, 153, 194, 289, 320, 420, 431, 478, 554, 570, 575, 616, 668, 751, 764, 894, 909, 917, 973, 1003, 1010, 1087, 1143, 1202, 1236, 1270, 1298, 1303, 1360, 1383, 1430, 1486, 1513, 1648, 1697, 1772, 2172, 3064, 3073, 3132, 3141, 3163, 3183, 3550, 3702
Zero-point energy: 88.2 kcal/mol
Entropy at 298.15 K (vibrations below 60 cm^-1 counted as 60): 424.3 J/(mol K)
Rotational constants (GHz): 2.261, 0.803, 0.672

## CC(C)(C)c1csnc1Cl, C7H10ClNS

20
CC(C)(C)c1csnc1Cl C7H10ClNS
C -0.559 -1.321 1.019
C -0.455 -0.015 0.224
C -1.621 0.034 -0.763
C -0.575 1.189 1.164
C 0.861 0.036 -0.528
C 0.989 0.113 -1.893
S 2.625 0.150 -2.342
N 3.203 0.068 -0.808
C 2.187 0.014 0.017
Cl 2.552 -0.082 1.699
H -1.520 -1.357 1.534
H -0.496 -2.182 0.353
H 0.228 -1.405 1.764
H -2.560 -0.005 -0.212
H -1.613 0.955 -1.347
H -1.600 -0.815 -1.448
H 0.211 1.197 1.915
H -0.522 2.121 0.601
H -1.536 1.155 1.678
H 0.201 0.149 -2.626

Vibrational wavenumbers, cm⁻¹: 72, 136, 181, 208, 237, 245, 283, 299, 331, 347, 369, 416, 422, 516, 534, 558, 713, 720, 816, 836, 853, 892, 951, 956, 966, 1030, 1053, 1057, 1166, 1242, 1249, 1272, 1358, 1383, 1402, 1402, 1431, 1487, 1497, 1497, 1510, 1515, 1526, 1553, 3030, 3035, 3038, 3105, 3107, 3109, 3114, 3139, 3142, 3251
Zero-point energy: 99.4 kcal/mol
Entropy at 298.15 K (vibrations below 60 cm^-1 counted as 60): 414.2 J/(mol K)
Rotational constants (GHz): 1.264, 0.914, 0.600

## C=C[C@H](NC(C)=O)O/C=C/SC, C8H13NO2S

25
C=C[C@H](NC(C)=O)O/C=C/SC C8H13NO2S
C 0.068 3.593 -1.376
C 0.903 2.637 -0.980
C 0.457 1.236 -0.711
N 0.565 0.902 0.687
C -0.497 0.541 1.462
C -0.174 0.323 2.919
O -1.626 0.426 1.018
O 1.303 0.398 -1.483
C 0.903 -0.889 -1.680
C -0.237 -1.461 -1.279
S -0.612 -3.089 -1.811
C -0.867 -3.874 -0.206
H 0.411 4.602 -1.548
H -0.981 3.387 -1.536
H 1.957 2.840 -0.826
H -0.589 1.101 -0.987
H 1.468 1.000 1.119
H 0.843 -0.034 3.069
H -0.293 1.267 3.448
H -0.880 -0.392 3.328
H 1.638 -1.431 -2.258
H -0.983 -0.947 -0.686
H -1.635 -3.346 0.354
H 0.060 -3.900 0.363
H -1.202 -4.891 -0.399

Vibrational wavenumbers, cm⁻¹: 38, 39, 45, 58, 75, 100, 108, 136, 172, 199, 226, 261, 321, 330, 391, 399, 412, 465, 561, 608, 616, 633, 697, 732, 828, 899, 937, 958, 970, 976, 979, 996, 1006, 1008, 1015, 1060, 1129, 1175, 1201, 1267, 1307, 1316, 1346, 1355, 1358, 1364, 1406, 1472, 1474, 1478, 1491, 1497, 1545, 1654, 1703, 1751, 3043, 3055, 3103, 3130, 3134, 3144, 3150, 3165, 3167, 3173, 3209, 3246, 3636
Zero-point energy: 127.1 kcal/mol
Entropy at 298.15 K (vibrations below 60 cm^-1 counted as 60): 515.7 J/(mol K)
Rotational constants (GHz): 1.036, 0.495, 0.377